**Isomers, computed (isolated molecules, 298.15 K, machine-learned potential, ±0.009 eV)**

C7H11FO

isomer	relative enthalpy (eV)
O=C[C@@H]1CC[C@@H](F)CC1	0.000
O=C[C@@H]1CC[C@H](F)CC1	0.019

C5H13NO2S

isomer	relative enthalpy (eV)
C[S@](=O)[C@@H](N)CCCO	0.000
C[S@](=O)[C@H](N)CCCO	0.092

C9H15F2NO

isomer	relative enthalpy (eV)
CO/C(CC(F)F)=N/CC1CCC1	0.000
CO/C(CC(F)F)=N\CC1CCC1	0.192

C6H9N3O

isomer	relative enthalpy (eV)
CN(/C=C\C#N)CC(N)=O	0.000
CN(/C=C/C#N)CC(N)=O	0.049

C8H10N2O2

isomer	relative enthalpy (eV)
OCCO/N=C/c1ccccn1	0.000
OCCO/N=C\c1ccccn1	0.086

C11H10N2O

isomer	relative enthalpy (eV)
Cc1ccc([C@H]2C(=O)N[C@@H]2C#N)cc1	0.000
Cc1ccc([C@H]2C(=O)N[C@H]2C#N)cc1	0.022